**Reaction enthalpies from bond strengths, computed (gas phase, 298.15 K, bond dissociation enthalpies in kJ/mol, machine-learned potential, ±2 kJ/mol)**

c1cnc2snnc2c1 + Cl → Clc1ccnc2snnc12 + [H][H]
Broken: C-H in c1cnc2snnc2c1 477.2, Cl-H in Cl 431.1
Formed: C-Cl in Clc1ccnc2snnc12 400.7, H-H in [H][H] 435.4
ΔH = 908.3 - 836.1 = 72.2 kJ/mol

c1cc(C2CSCS2)ccn1 + BrBr → BrC1CSCS1 + Brc1ccncc1
Broken: C-C in c1cc(C2CSCS2)ccn1 391.8, Br-Br in BrBr 192.5
Formed: C-Br in BrC1CSCS1 255.5, C-Br in Brc1ccncc1 339.1
ΔH = 584.3 - 594.6 = -10.3 kJ/mol

C#Cc1ncc(-c2ccccc2)cn1 + N → Nc1ccccc1 + C#Cc1ncccn1
Broken: C-C in C#Cc1ncc(-c2ccccc2)cn1 502.9, N-H in N 448.6
Formed: C-N in Nc1ccccc1 434.9, C-H in C#Cc1ncccn1 480.1
ΔH = 951.5 - 915.0 = 36.5 kJ/mol

C=CC1CCCC(CN)N1 + ClCl → C=CCl + NCC1CCCC(Cl)N1
Broken: C-C in C=CC1CCCC(CN)N1 390.7, Cl-Cl in ClCl 242.0
Formed: C-Cl in C=CCl 396.0, C-Cl in NCC1CCCC(Cl)N1 351.0
ΔH = 632.7 - 747.0 = -114.3 kJ/mol

O=[N+]([O-])CC=NCCl + Cl → ClCC=NCCl + O=[NH+][O-]
Broken: C-N in O=[N+]([O-])CC=NCCl 184.1, Cl-H in Cl 431.1
Formed: C-Cl in ClCC=NCCl 287.6, N-H in O=[NH+][O-] 294.5
ΔH = 615.2 - 582.1 = 33.1 kJ/mol